**Heats of reaction (computed, gas phase, 298.15 K, ±3 kJ/mol)**

| reaction | type | heat of reaction (kJ/mol) |
| --- | --- | --- |
| C=CCS(=O)(=O)NCCl + hydrogen chloride (Cl) -> O=S(=O)(CCCCl)NCCl | addition of hydrogen chloride to the C=C bond | -63.3 |
| C=CCS(=O)(=O)NCCl + water (O) -> C=CCS(=O)(=O)NCO + hydrogen chloride (Cl) | exchange of chlorine for hydroxyl | 3.1 |
| C=CCS(=O)(=O)NCCl + 1,3-butadiene (C=CC=C) -> O=S(=O)(CC1CC=CCC1)NCCl | Diels-Alder reaction with 1,3-butadiene | -166.4 |
| C=CCS(=O)(=O)NCCl + methane (C) -> ethylene (C=C) + CCS(=O)(=O)NCCl | exchange of groups with methane | 15.6 |
| CC(=O)OC(COC(F)(F)F)C1CO1 + water (O) -> CC(=O)OC(COC(F)(F)F)C(O)CO | opening of the epoxide with water | -98.9 |
| CC(=O)OC(COC(F)(F)F)C1CO1 + methane (C) -> ethane (CC) + O=COC(COC(F)(F)F)C1CO1 | exchange of groups with methane | 43.8 |
| CC(=O)OC(COC(F)(F)F)C1CO1 + methane (C) -> CC(=O)OCCOC(F)(F)F + methyloxirane (CC1CO1) | exchange of groups with methane | 18.2 |
| CC(=O)OC(COC(F)(F)F)C1CO1 + chlorine (ClCl) -> O=C(CCl)OC(COC(F)(F)F)C1CO1 + hydrogen chloride (Cl) | chlorination of a saturated carbon | -92.5 |
| C#CC1CCC(NC(C)=O)C1 + hydrogen ([H][H]) -> C=CC1CCC(NC(C)=O)C1 | hydrogenation of the C#C bond to C=C | -164.7 |
| C#CC1CCC(NC(C)=O)C1 + chlorine (ClCl) -> C#CC1CCC(NC(=O)CCl)C1 + hydrogen chloride (Cl) | chlorination of a saturated carbon | -113.3 |
| C#CC1CCC(NC(C)=O)C1 + methane (C) -> C#CC1CCC(NC=O)C1 + ethane (CC) | exchange of groups with methane | 37.2 |
| C#CC1CCC(NC(C)=O)C1 + water (O) -> C#CC1CCC(N)C1 + acetic acid (CC(=O)O) | hydrolysis of the C(=O)-N bond | 24.1 |
| OOCC=Cc1ccco1 + 1,3-butadiene (C=CC=C) -> OOCC1CC=CCC1c1ccco1 | Diels-Alder reaction with 1,3-butadiene | -156.9 |
| OOCC=Cc1ccco1 + chlorine (ClCl) -> OOCC=Cc1ccc(Cl)o1 + hydrogen chloride (Cl) | chlorination of the aromatic ring | -106.6 |
| OOCC=Cc1ccco1 + hydrogen bromide (Br) -> OOCC(Br)Cc1ccco1 | addition of hydrogen bromide to the C=C bond | -57.7 |
| OOCC=Cc1ccco1 -> O=CC=Cc1ccco1 + water (O) | loss of water from the hydroperoxide | -260.1 |
| OCCc1csnn1 -> O=CCc1csnn1 + hydrogen ([H][H]) | loss of hydrogen from the alcohol | 81.2 |
| OCCc1csnn1 + chlorine (ClCl) -> OCCc1nnsc1Cl + hydrogen chloride (Cl) | chlorination of the aromatic ring | -99.2 |
| OCCc1csnn1 + chlorine (ClCl) -> OCC(Cl)c1csnn1 + hydrogen chloride (Cl) | chlorination of a saturated carbon | -118.6 |
| OCCc1csnn1 + nitric acid (O[N+](=O)[O-]) -> O=[N+]([O-])c1snnc1CCO + water (O) | nitration of the aromatic ring with nitric acid | -83.0 |
| C=CC(SC#N)c1ccc([N+](=O)[O-])cc1 + hydrogen bromide (Br) -> N#CSC(CCBr)c1ccc([N+](=O)[O-])cc1 | addition of hydrogen bromide to the C=C bond | -76.9 |
| C=CC(SC#N)c1ccc([N+](=O)[O-])cc1 + hydrogen chloride (Cl) -> N#CSC(CCCl)c1ccc([N+](=O)[O-])cc1 | addition of hydrogen chloride to the C=C bond | -65.0 |
| C=CC(SC#N)c1ccc([N+](=O)[O-])cc1 + 1,3-butadiene (C=CC=C) -> N#CSC(c1ccc([N+](=O)[O-])cc1)C1CC=CCC1 | Diels-Alder reaction with 1,3-butadiene | -172.6 |
| C=CC(SC#N)c1ccc([N+](=O)[O-])cc1 + 3 hydrogen ([H][H]) -> C=CC(SC#N)c1ccc(N)cc1 + 2 water (O) | reduction of the nitro group with hydrogen | -465.7 |